Calculated conformers (isolated molecules, atoms numbered as in the SMILES, hydrogens last, ±0.4 kJ/mol)

C=CC[C@H]1C[C@H]1/C=C/[C@@H]1CO1

| conformer | shape | ΔE (kJ/mol) |
| --- | --- | --- |
| 1 | C1-C2-C3-C4 7°; C2-C3-C4-C5 -151°; C5-C6-C7-C8 -149°; C7-C8-C9-C10 67° | 0.0 |
| 2 | C1-C2-C3-C4 -4°; C2-C3-C4-C5 82°; C5-C6-C7-C8 -17°; C7-C8-C9-C10 -152° | 2.7 |
| 3 | C1-C2-C3-C4 -120°; C2-C3-C4-C5 79°; C5-C6-C7-C8 -18°; C7-C8-C9-C10 -152° | 3.4 |
| 4 | C1-C2-C3-C4 -3°; C2-C3-C4-C5 82°; C5-C6-C7-C8 -21°; C7-C8-C9-C10 70° | 5.8 |
| 5 | C1-C2-C3-C4 4°; C2-C3-C4-C5 -153°; C5-C6-C7-C8 -16°; C7-C8-C9-C10 -35° | 6.6 |

C=CC[C@H]1C[C@@H]1/C=C/[C@H]1CO1

| conformer | shape | ΔE (kJ/mol) |
| --- | --- | --- |
| 1 | C1-C2-C3-C4 -120°; C2-C3-C4-C5 -153°; C5-C6-C7-C8 -94°; C7-C8-C9-C10 -70° | 0.0 |
| 2 | C1-C2-C3-C4 119°; C2-C3-C4-C5 -151°; C5-C6-C7-C8 18°; C7-C8-C9-C10 -71° | 0.6 |
| 3 | C1-C2-C3-C4 -3°; C2-C3-C4-C5 83°; C5-C6-C7-C8 -89°; C7-C8-C9-C10 -69° | 1.3 |
| 4 | C1-C2-C3-C4 -118°; C2-C3-C4-C5 83°; C5-C6-C7-C8 -88°; C7-C8-C9-C10 -69° | 2.1 |